## Computed bond dissociation enthalpy by substituent (gas phase, 298.15 K, ±1.8 kJ/mol)

substituent,molecule,product,bond dissociation enthalpy (kJ/mol)
carboxy,CSCCC(=O)O,[CH2]SC + [CH2]C(=O)O,325.9
fluoromethyl,CSCCCF,[CH2]SC + [CH2]CF,346.2
vinyl,C=CCCSC,[CH2]C=C + [CH2]SC,280.0
methoxymethyl,COCCCSC,[CH2]COC + [CH2]SC,346.6
H,CCSC,[CH3] + [CH2]SC,342.5
propargyl,C#CCCCSC,C#CC[CH2] + [CH2]SC,347.0
phenoxy,CSCCOc1ccccc1,[CH2]SC + [CH2]Oc1ccccc1,334.8
carboxymethyl,CSCCCC(=O)O,[CH2]SC + [CH2]CC(=O)O,345.2
chloromethyl,CSCCCCl,[CH2]SC + [CH2]CCl,342.7
isopropyl,CSCCC(C)C,[CH2]SC + [CH2]C(C)C,340.8
2-hydroxyethyl,CSCCCCO,[CH2]SC + [CH2]CCO,341.7
ethyl,CCCCSC,[CH2]CC + [CH2]SC,340.3
benzyl,CSCCCc1ccccc1,[CH2]SC + [CH2]Cc1ccccc1,346.7